**Computed bonds broken and formed (isolated molecules, 298.15 K, bond dissociation enthalpies in kJ/mol, ±2 kJ/mol)**

CNc1cccc(NC(C)=O)c1 + O (water) → CC(=O)Nc1cccc(O)c1 + CN (methylamine); broken C-N in CNc1cccc(NC(C)=O)c1 423.7, O-H in O (water) 496.4; formed C-O in CC(=O)Nc1cccc(O)c1 469.8, N-H in CN (methylamine) 416.3; ΔH 920.1 - 886.1 = 34.0 kJ/mol

CC(CCO)CCc1ccccc1 + BrBr (bromine) → CC(Br)CCO + BrCCc1ccccc1; broken C-C in CC(CCO)CCc1ccccc1 368.1, Br-Br in BrBr (bromine) 192.5; formed C-Br in CC(Br)CCO 301.4, C-Br in BrCCc1ccccc1 300.5; ΔH 560.6 - 601.9 = -41.3 kJ/mol